Computed bond dissociation enthalpies (gas phase, 298.15 K, machine-learned potential, ±2 kJ/mol)

**CC(C)(C)c1ccc(C#N)c(-c2ccccc2)c1**

| bond | radicals formed | bond dissociation enthalpy (kJ/mol) |
| --- | --- | --- |
| C-C | CC(C)(C)c1cc[c]c(-c2ccccc2)c1 + [C]#N | 560 |
| C-C | CC(C)(C)c1c[c]c(C#N)cc1 + [c]1ccccc1 | 498 |
| C-H | CC(C)(C)c1c[c]c(C#N)c(-c2ccccc2)c1 + [H] | 477 |
| C-H | CC(C)(C)c1ccc(C#N)c(-c2cc[c]cc2)c1 + [H] | 473 |
| C-H | CC(C)(C)c1ccc(C#N)c(-c2c[c]ccc2)c1 + [H] | 472 |
| C-H | CC(C)(C)c1ccc(C#N)c(-c2[c]cccc2)c1 + [H] | 472 |
| C-H | CC(C)(C)c1[c]cc(C#N)c(-c2ccccc2)c1 + [H] | 469 |
| C-H | CC(C)(C)c1[c]c(-c2ccccc2)c(C#N)cc1 + [H] | 468 |
| C-H | [CH2]C(C)(C)c1ccc(C#N)c(-c2ccccc2)c1 + [H] | 428 |
| C-C | C[C](C)C + N#Cc1cc[c]cc1-c1ccccc1 | 416 |
| C-C | [CH3] + C[C](C)c1ccc(C#N)c(-c2ccccc2)c1 | 314 |

**CSc1ccc(C(C)C)cn1**

| bond | radicals formed | bond dissociation enthalpy (kJ/mol) |
| --- | --- | --- |
| C-H | CSc1[c]cc(C(C)C)cn1 + [H] | 474 |
| C-H | CSc1c[c]c(C(C)C)cn1 + [H] | 466 |
| C-H | CSc1ccc(C(C)C)[c]n1 + [H] | 448 |
| C-C | CSc1cc[c]cn1 + C[CH]C | 428 |
| C-H | [CH2]C(C)c1ccc(SC)nc1 + [H] | 425 |
| C-H | [CH2]Sc1ccc(C(C)C)cn1 + [H] | 395 |
| C-H | CSc1ccc([C](C)C)cn1 + [H] | 362 |
| C-S | C[S] + CC(C)c1cc[c]nc1 | 353 |
| C-C | C[CH]c1ccc(SC)nc1 + [CH3] | 319 |
| C-S | [CH3] + CC(C)c1ccc([S])nc1 | 306 |

**N#Cc1cccc(Br)c1S**

| bond | radicals formed | bond dissociation enthalpy (kJ/mol) |
| --- | --- | --- |
| C-C | [C]#N + Sc1[c]cccc1Br | 556 |
| C-H | N#Cc1[c]ccc(Br)c1S + [H] | 480 |
| C-H | N#Cc1c[c]cc(Br)c1S + [H] | 478 |
| C-H | N#Cc1cc[c]c(Br)c1S + [H] | 477 |
| C-S | N#Cc1[c]c(Br)ccc1 + [SH] | 382 |
| S-H | N#Cc1cccc(Br)c1[S] + [H] | 357 |
| C-Br | N#Cc1ccc[c]c1S + [Br] | 342 |

**CC(=O)C1CCCC(C2CC2)C1**

| bond | radicals formed | bond dissociation enthalpy (kJ/mol) |
| --- | --- | --- |
| C-H | CC(=O)C1CCCC(C2[CH]C2)C1 + [H] | 455 |
| C-H | CC(=O)C1CCCC([C]2CC2)C1 + [H] | 446 |
| C-H | CC(=O)C1CC[CH]C(C2CC2)C1 + [H] | 416 |
| C-H | CC(=O)C1[CH]C(C2CC2)CCC1 + [H] | 415 |
| C-H | CC(=O)C1C[CH]CC(C2CC2)C1 + [H] | 414 |
| C-H | CC(=O)C1[CH]CCC(C2CC2)C1 + [H] | 413 |
| C-C | CC(=O)C1C[CH]CCC1 + [CH]1CC1 | 411 |
| C-H | CC(=O)C1CCC[C](C2CC2)C1 + [H] | 402 |
| C-H | [CH2]C(=O)C1CCCC(C2CC2)C1 + [H] | 402 |
| C-H | CC(=O)[C]1CCCC(C2CC2)C1 + [H] | 370 |
| C-C | [CH3] + O=[C]C1CCCC(C2CC2)C1 | 351 |
| C-C | C[C]=O + [CH]1CCCC(C2CC2)C1 | 344 |

**C=CC1COC(c2ccccc2)C1**

| bond | radicals formed | bond dissociation enthalpy (kJ/mol) |
| --- | --- | --- |
| C-H | C=CC1COC(c2cc[c]cc2)C1 + [H] | 472 |
| C-H | C=CC1COC(c2[c]cccc2)C1 + [H] | 471 |
| C-H | C=CC1COC(c2c[c]ccc2)C1 + [H] | 470 |
| C-H | [CH]=CC1COC(c2ccccc2)C1 + [H] | 466 |
| C-H | C=[C]C1COC(c2ccccc2)C1 + [H] | 454 |
| C-H | C=CC1[CH]C(c2ccccc2)OC1 + [H] | 414 |
| C-C | [CH]=C + [CH]1COC(c2ccccc2)C1 | 414 |
| C-C | C=CC1C[CH]OC1 + [c]1ccccc1 | 411 |
| C-H | C=CC1[CH]OC(c2ccccc2)C1 + [H] | 392 |
| C-H | C=C[C]1COC(c2ccccc2)C1 + [H] | 348 |
| C-H | C=CC1CO[C](c2ccccc2)C1 + [H] | 337 |